Bonds broken and formed, computed (isolated molecules, 298.15 K, bond dissociation enthalpies in kcal/mol, ±0.7 kcal/mol)

CC(=O)c1cc(C2CC2)cc(-c2ccccc2)n1 + Br (hydrogen bromide) → CC(=O)Br + c1ccc(-c2cc(C3CC3)ccn2)cc1: ΔH 5.3 kcal/mol
  broken: C-C in CC(=O)c1cc(C2CC2)cc(-c2ccccc2)n1 94.2, Br-H in Br (hydrogen bromide) 87.2
  formed: C-Br in CC(=O)Br 69.3, C-H in c1ccc(-c2cc(C3CC3)ccn2)cc1 106.8